Electron affinities of radicals, calculated (isolated molecules, 298.15 K, ±0.5 kcal/mol):

radical                anion                   electron affinity (kcal/mol)
CC(C)(C)C1C=C1B([O])O  CC(C)(C)C1C=C1B([O-])O  76.3
[NH]CCOCC1CC1          [NH-]CCOCC1CC1          22.3
[CH2]C(=O)OC1CCCC1O    [CH2-]C(=O)OC1CCCC1O    49.5
CC(=O)OC1CCCC1[O]      CC(=O)OC1CCCC1[O-]      53.1
C=CC([N]C=CBr)C(C)C    C=CC([N-]C=CBr)C(C)C    40.3